# Electron affinities of radicals (computed, gas phase, 298.15 K, machine-learned potential, ±2 kJ/mol)

radical: anion, electron affinity (kJ/mol)
- C=Cc1cccc2ccc(C[NH])cc12: C=Cc1cccc2ccc(C[NH-])cc12, 119.8
- [CH2]C(=O)c1ccc2cccc(C=C)c2c1: C=Cc1cccc2ccc(C([CH2-])=O)cc12, 213.7
- C=Cc1cccc2ccc(C[O])cc12: C=Cc1cccc2ccc(C[O-])cc12, 225.0